Bond dissociation enthalpy by substituent, computed (gas phase, 298.15 K, ±0.02 eV)

substituent	molecule	product	bond dissociation enthalpy (eV)
2-thienyl	O=C(CF)C(O)c1cccs1	O=C([CH]c1cccs1)CF + [OH]	3.219
formyl	O=CC(O)C(=O)CF	O=C[CH]C(=O)CF + [OH]	3.696
methoxymethyl	COCC(O)C(=O)CF	COC[CH]C(=O)CF + [OH]	3.811
carbamoyl	NC(=O)C(O)C(=O)CF	NC(=O)[CH]C(=O)CF + [OH]	3.818
phenoxy	O=C(CF)C(O)Oc1ccccc1	O=C([CH]Oc1ccccc1)CF + [OH]	3.822
H	O=C(CO)CF	[CH2]C(=O)CF + [OH]	3.842

substituent	molecule	product	bond dissociation enthalpy (eV)
hydroxymethyl	CC(C)(C)CC(N)CCO	CC(C)(C)[CH]C(N)CCO + [H]	4.221
bromo	CC(C)(C)CC(N)CBr	CC(C)(C)[CH]C(N)CBr + [H]	4.227
hydroxy	CC(C)(C)CC(N)CO	CC(C)(C)[CH]C(N)CO + [H]	4.242
phenyl	CC(C)(C)CC(N)Cc1ccccc1	CC(C)(C)[CH]C(N)Cc1ccccc1 + [H]	4.253
aminomethyl	CC(C)(C)CC(N)CCN	CC(C)(C)[CH]C(N)CCN + [H]	4.256
carbamoyl	CC(C)(C)CC(N)CC(N)=O	CC(C)(C)[CH]C(N)CC(N)=O + [H]	4.257
nitro	CC(C)(C)CC(N)C[N+](=O)[O-]	CC(C)(C)[CH]C(N)C[N+](=O)[O-] + [H]	4.264
ethynyl	C#CCC(N)CC(C)(C)C	C#CCC(N)[CH]C(C)(C)C + [H]	4.277
methyl	CCC(N)CC(C)(C)C	CCC(N)[CH]C(C)(C)C + [H]	4.280
amino	CC(C)(C)CC(N)CN	CC(C)(C)[CH]C(N)CN + [H]	4.280
fluoro	CC(C)(C)CC(N)CF	CC(C)(C)[CH]C(N)CF + [H]	4.283
methoxycarbonyl	COC(=O)CC(N)CC(C)(C)C	COC(=O)CC(N)[CH]C(C)(C)C + [H]	4.329

substituent	molecule	product	bond dissociation enthalpy (eV)
nitro	O=[N+]([O-])COCOCBr	[O]COC[N+](=O)[O-] + [CH2]Br	3.678
acetamido	CC(=O)NCOCOCBr	CC(=O)NCOC[O] + [CH2]Br	3.709
4-pyridyl	BrCOCOCc1ccncc1	[CH2]Br + [O]COCc1ccncc1	3.720
acetoxy	CC(=O)OCOCOCBr	CC(=O)OCOC[O] + [CH2]Br	3.723
amino	NCOCOCBr	NCOC[O] + [CH2]Br	3.729
H	COCOCBr	COC[O] + [CH2]Br	3.731
chloromethyl	ClCCOCOCBr	[O]COCCCl + [CH2]Br	3.755